## Reaction thermochemistry (computed, isolated molecules, 298.15 K, from a machine-learned potential, ±3 kJ/mol)

reaction: reaction enthalpy (kJ/mol); Gibbs energy of reaction (kJ/mol)
CC(O)C(O)c1ccc(C#N)cc1 → CC(O)C(=O)c1ccc(C#N)cc1 + [H][H] (hydrogen): 64.8; 28.9
CC(O)C(O)c1ccc(C#N)cc1 + O (water) → CC(O)C(O)c1ccc(C(N)=O)cc1: -73.8; -25.8
C=CC(F)OC=CS(C)(=O)=O + BrBr (bromine) → CS(=O)(=O)C=COC(F)C(Br)CBr: -110.4; -59.2
C=CC(F)OC=CS(C)(=O)=O + C (methane) → C=CC (propene) + CS(=O)(=O)C=COCF: 26.2; 17.3
CSC1CCCCC1C#N + ClCl (chlorine) → CSC1CCCCC1(Cl)C#N + Cl (hydrogen chloride): -106.3; -101.3
CSC1CCCCC1C#N + ClCl (chlorine) → CSC1C(Cl)CCCC1C#N + Cl (hydrogen chloride): -129.0; -124.8